Bonds broken and formed, calculated (gas phase, 298.15 K, bond dissociation enthalpies in kJ/mol, ±2 kJ/mol)

O=[N+]([O-])CC#CCBr + water (O) -> O=[N+]([O-])CO + C#CCBr; broken C-C in O=[N+]([O-])CC#CCBr 505, O-H in water (O) 496; formed C-O in O=[N+]([O-])CO 404, C-H in C#CCBr 560; ΔH 1001 - 964 = 37 kJ/mol

O=[N+]([O-])CC#CCCO + chloromethane (CCl) -> ethanol (CCO) + O=[N+]([O-])CC#CCCl; broken C-C in O=[N+]([O-])CC#CCCO 329, C-Cl in chloromethane (CCl) 350; formed C-C in ethanol (CCO) 364, C-Cl in O=[N+]([O-])CC#CCCl 291; ΔH 679 - 655 = 24 kJ/mol

O=[N+]([O-])CC#CCCc1ccccc1 + hydrogen fluoride (F) -> FC#CCCc1ccccc1 + nitromethane (C[N+](=O)[O-]); broken C-C in O=[N+]([O-])CC#CCCc1ccccc1 510, F-H in hydrogen fluoride (F) 570; formed C-F in FC#CCCc1ccccc1 538, C-H in nitromethane (C[N+](=O)[O-]) 423; ΔH 1080 - 961 = 119 kJ/mol